## Isomers, calculated (gas phase, 298.15 K)

### C7H12N4 (±0.5 kcal/mol)

| isomer | ΔH relative to the lowest isomer listed (kcal/mol) |
| --- | --- |
| CN(C)c1ncc(CN)cn1 | 0.0 |
| NN[C@H](N)c1ccccc1N | 9.7 |
| CN(C)c1ccc(CN)nn1 | 25.1 |
| CN(CNN)c1cccnc1 | 30.7 |
| C[C@H](c1cncnn1)N(C)C | 33.4 |
| C1CC(CCc2nn[nH]n2)C1 | 36.5 |

### C7H17N (±0.4 kcal/mol)

| isomer | ΔH relative to the lowest isomer listed (kcal/mol) |
| --- | --- |
| CC[C@H](N)CC(C)C | 0.0 |
| CCCCCCCN | 4.2 |

### C7H9NOS (±0.5 kcal/mol)

| isomer | ΔH relative to the lowest isomer listed (kcal/mol) |
| --- | --- |
| C=C(CCO)c1cncs1 | 0.0 |
| CCO[C@H]1Cc2ncsc21 | 28.7 |

### C11H18O2 (±0.2 kcal/mol)

| isomer | ΔH relative to the lowest isomer listed (kcal/mol) |
| --- | --- |
| C=C[C@H](CCO)C[C@@H](C=C)C(C)=O | 0.0 |
| C=C[C@H](CCO)C[C@H](C=C)C(C)=O | 0.8 |

### C8H11N3O2 (±0.6 kcal/mol)

| isomer | ΔH relative to the lowest isomer listed (kcal/mol) |
| --- | --- |
| NC(=O)[C@](N)(O)Cc1ccncc1 | 0.0 |
| NC(=O)C[C@](N)(O)c1ccncc1 | 0.3 |
| NC(N)Cc1ccc([N+](=O)[O-])cc1 | 75.8 |
| NC[C@H](Cc1ccncc1)[N+](=O)[O-] | 80.5 |
| CN(Cc1ccc(N)cc1)[N+](=O)[O-] | 90.5 |

### C10H12N6O2 (±0.3 kcal/mol)

| isomer | ΔH relative to the lowest isomer listed (kcal/mol) |
| --- | --- |
| C[C@H](NO)[C@@](C)(C#N)Nc1cc2oncc2nn1 | 0.0 |
| C[C@H](NO)[C@](C)(C#N)Nc1cc2oncc2nn1 | 1.0 |